Calculated positions (Å) and forces (meV/Å, ±9), distorted molecules. Atoms in the order of the SMILES, hydrogens last

C/N=C(/CN(C)C)OC:

Energy above the relaxed shape: 3987 meV

23
positions, forces
C 2.992 -1.078 -0.460 -1485 -2381 -4587
N 1.618 -0.664 -0.978 4848 -4772 -3446
C 1.056 0.057 -0.218 -5145 3298 683
C -0.344 0.580 -0.601 -476 -17325 -1865
N -1.499 -0.085 0.101 5128 3807 1638
C -1.364 -1.488 0.016 -6541 22 -3210
C -2.637 0.638 -0.264 -3638 -3658 -868
O 1.604 0.463 0.882 388 648 2264
C 0.891 1.448 1.569 -252 -848 1417
H 3.449 -1.722 -1.318 -776 963 1604
H 2.898 -1.680 0.392 -17 -604 1315
H 3.619 -0.274 -0.356 1352 1999 671
H -0.345 1.434 -0.710 -770 15399 -580
H -0.517 0.268 -1.825 801 350 2826
H -2.228 -1.958 0.549 958 275 305
H -1.789 -1.658 -1.076 1537 -757 1113
H -0.467 -1.943 0.227 1987 -444 330
H -2.662 1.688 -0.096 672 714 -32
H -3.468 0.206 0.358 334 579 -453
H -2.977 0.330 -1.337 547 922 1010
H -0.161 1.307 1.701 -619 -1239 303
H 0.872 2.341 1.076 872 2629 -1407
H 1.377 1.510 2.505 295 423 967

N#Cc1ccc(/C=C/C(=O)OCBr)cc1:

Energy above the relaxed shape: 294 meV

23
positions, forces
N 4.511 -4.429 0.047 1 10 -3
C 3.624 -3.683 0.074 -51 -13 22
C 2.528 -2.760 0.105 -253 143 18
C 1.275 -3.180 0.548 -1672 351 335
C 0.144 -2.305 0.599 6383 2021 -2232
C 0.395 -0.956 0.154 -1044 -1216 623
C -0.756 -0.057 0.196 79 184 -82
C -0.786 1.216 -0.222 -75 2 25
C -2.036 1.985 -0.103 -28 -24 11
O -3.079 1.593 0.348 49 23 -20
O -1.859 3.245 -0.596 8 10 -4
C -2.964 4.095 -0.481 -22 -13 15
Br -3.006 4.960 1.257 -2 1 -3
C 1.661 -0.549 -0.285 -79 -283 101
C 2.719 -1.438 -0.312 7 6 4
H 1.135 -4.201 0.870 142 -99 -9
H -0.751 -2.602 0.916 -3419 -1133 1210
H -1.675 -0.464 0.601 -9 13 0
H 0.065 1.727 -0.646 12 8 -8
H -2.845 4.879 -1.215 9 5 -4
H -3.897 3.552 -0.574 2 6 -1
H 1.824 0.471 -0.604 -45 -5 9
H 3.695 -1.122 -0.649 7 5 -7

C/C(S)=C\[SiH3]:

Energy above the relaxed shape: 2067 meV

13
positions, forces
C -0.402 0.292 -1.363 -671 124 -1192
C -0.849 -0.298 -0.060 -3975 739 -6825
S -2.499 -0.925 -0.016 314 -48 499
C 0.041 -0.238 0.783 -525 -3578 10429
Si 1.653 0.235 1.179 2748 1102 -261
H -0.457 -0.454 -2.156 10 34 -122
H 0.623 0.654 -1.304 -60 -23 14
H -1.046 1.126 -1.644 6 49 -112
H -2.818 -0.641 -1.282 122 48 -11
H -0.541 -0.827 1.926 1901 1552 -2584
H 1.747 1.686 0.912 207 95 101
H 2.542 -0.449 0.216 238 18 80
H 2.140 -0.029 2.545 -312 -111 -17

N#CC(=O)CCC(=O)c1ccc(C#N)cc1:

Energy above the relaxed shape: 8226 meV

24
positions, forces
N 5.674 -0.569 -1.985 -6215 2780 442
C 4.527 -0.115 -1.884 6167 -3984 -245
C 3.071 0.152 -1.609 4236 1461 -1554
O 2.921 1.297 -1.333 -2008 1658 1099
C 2.187 -0.883 -1.987 -1329 -5583 2785
C 0.763 -0.685 -1.479 3332 7837 -2657
C 0.697 -0.500 -0.077 -3056 169 -687
O 1.671 -0.713 0.496 6211 -1099 4511
C -0.462 -0.113 0.662 -5623 2159 -344
C -0.562 0.078 2.012 -4439 1153 -2842
C -1.929 0.541 2.577 26074 -5979 18311
C -2.762 0.662 1.878 -24873 4824 -14913
C -4.050 1.061 2.545 -6877 2519 2675
N -5.124 1.468 3.064 7055 -2728 -3367
C -2.878 0.580 0.454 -233 475 2202
C -1.773 0.246 -0.113 5332 -2777 -3940
H 2.161 -1.116 -3.037 473 83 -404
H 2.704 -1.951 -1.359 -1528 3024 -2083
H 0.496 0.503 -1.977 360 -3187 1346
H 0.117 -1.265 -1.886 -4267 -3923 -2627
H 0.217 -0.101 2.594 3210 -690 2741
H -1.870 0.422 3.723 -722 909 -2011
H -3.767 0.796 -0.037 -1340 267 -655
H -1.752 0.043 -1.264 61 631 2219